## Calculated electron affinities of radicals (gas phase, 298.15 K, ±2 kJ/mol)

radical: anion; electron affinity (kJ/mol)
[CH2]S(=O)C(=C)COC=C[N+](=O)[O-]: C=C(COC=C[N+](=O)[O-])S([CH2-])=O; 237.3
C=C(COC=C[SiH3])B([O])O: C=C(COC=C[SiH3])B([O-])O; 331.1
C=C([CH]C(=O)O)COC=C[Si](C)(C)C: C=C([CH-]C(=O)O)COC=C[Si](C)(C)C; 205.5
C=C(COC=C[Si](C)(C)C)CC([O])=O: C=C(COC=C[Si](C)(C)C)CC(=O)[O-]; 365.6